# Calculated deprotonation enthalpies (isolated molecules, 298.15 K, ±0.02 eV)

## OB(O)Cc1ccsn1

ion formed: atom, deprotonation enthalpy (eV)
[O-]B(O)Cc1ccsn1: O, 15.329

## C=Cc1cccc(CCC(N)=O)c1

C=Cc1cccc(CCC([NH-])=O)c1: N, 15.448
C=Cc1cccc(C[CH-]C(N)=O)c1: C, 15.999

## COC(=O)C(N)(C#N)CC1CO1

COC(=O)C([NH-])(C#N)CC1CO1: N, 15.802